**Isomers, computed (isolated molecules, 298.15 K)**

C7H11NO4 (±2 kJ/mol)

{"isomer": "CC(=O)N[C@@H](CC=O)OC(C)=O", "enthalpy_above_the_lowest_of_these_kj_per_mol": 0.0}
{"isomer": "CN(C)[C@@H]1COC(=O)[C@H]1C(=O)O", "enthalpy_above_the_lowest_of_these_kj_per_mol": 40.3}
{"isomer": "C=C[C@@H](O)OC(=O)CNC(C)=O", "enthalpy_above_the_lowest_of_these_kj_per_mol": 45.4}
{"isomer": "C=C[C@@H](OC(=O)CCN)C(=O)O", "enthalpy_above_the_lowest_of_these_kj_per_mol": 52.7}
{"isomer": "C=C[C@@H](OC(C)=O)OC(=O)CN", "enthalpy_above_the_lowest_of_these_kj_per_mol": 73.7}
{"isomer": "C=C[C@@H](OC)OC(=O)CC(N)=O", "enthalpy_above_the_lowest_of_these_kj_per_mol": 80.0}
{"isomer": "C=C[C@@H](OC(=O)COC)C(N)=O", "enthalpy_above_the_lowest_of_these_kj_per_mol": 120.8}
{"isomer": "C=C(C)[C@@H](C[N+](=O)[O-])OC(C)=O", "enthalpy_above_the_lowest_of_these_kj_per_mol": 332.5}
{"isomer": "C=C[C@@H](OC(=O)CCC)[N+](=O)[O-]", "enthalpy_above_the_lowest_of_these_kj_per_mol": 349.3}
{"isomer": "C=C(CO/C=C\\CCO)[N+](=O)[O-]", "enthalpy_above_the_lowest_of_these_kj_per_mol": 495.0}
{"isomer": "C=C[C@@H](OC)OC/C=C/[N+](=O)[O-]", "enthalpy_above_the_lowest_of_these_kj_per_mol": 524.3}
{"isomer": "C=C(COC)CO/C=C/[N+](=O)[O-]", "enthalpy_above_the_lowest_of_these_kj_per_mol": 532.6}

C19H30FNSi (±1.3 kJ/mol)

{"isomer": "C[C@@H]1CCCCCC[C@@H]1/C=N/c1ccc(F)c([Si](C)(C)C)c1", "enthalpy_above_the_lowest_of_these_kj_per_mol": 0.0}
{"isomer": "C[C@@H]1CCCCCC[C@H]1/C=N\\c1ccc(F)c([Si](C)(C)C)c1", "enthalpy_above_the_lowest_of_these_kj_per_mol": 0.3}
{"isomer": "C[C@@H]1CCCCCC[C@H]1/C=N/c1ccc(F)c([Si](C)(C)C)c1", "enthalpy_above_the_lowest_of_these_kj_per_mol": 1.4}
{"isomer": "C[C@@H]1CCCCCC[C@@H]1/C=N\\c1ccc(F)c([Si](C)(C)C)c1", "enthalpy_above_the_lowest_of_these_kj_per_mol": 6.1}

C5H6BF3O5 (±3 kJ/mol)

{"isomer": "O=C(CCC(=O)B(O)O)OC(F)(F)F", "enthalpy_above_the_lowest_of_these_kj_per_mol": 0.0}
{"isomer": "O=C(/C=C\\B(O)O)OCOC(F)(F)F", "enthalpy_above_the_lowest_of_these_kj_per_mol": 21.4}
{"isomer": "O=C(/C=C(\\O)B(O)O)COC(F)(F)F", "enthalpy_above_the_lowest_of_these_kj_per_mol": 24.6}
{"isomer": "O=C(/C=C/[C@@H](O)B(O)O)OC(F)(F)F", "enthalpy_above_the_lowest_of_these_kj_per_mol": 30.9}
{"isomer": "O=C(COC(F)(F)F)C(=O)CB(O)O", "enthalpy_above_the_lowest_of_these_kj_per_mol": 35.2}

C5H4N2 (±0.7 kJ/mol)

{"isomer": "N#C[C@@H]1C[C@H]1C#N", "enthalpy_above_the_lowest_of_these_kj_per_mol": 0.0}
{"isomer": "N#C[C@@H]1C[C@@H]1C#N", "enthalpy_above_the_lowest_of_these_kj_per_mol": 5.7}

C9H14 (±1.7 kJ/mol)

{"isomer": "C=C/C(C)=C/C1CCC1", "enthalpy_above_the_lowest_of_these_kj_per_mol": 0.0}
{"isomer": "CCCC=C=CC1CC1", "enthalpy_above_the_lowest_of_these_kj_per_mol": 71.3}

C15H9N3OS (±1.3 kJ/mol)

{"isomer": "C#CC(=C/c1ccccc1)/C(=N\\O)c1scnc1C#N", "enthalpy_above_the_lowest_of_these_kj_per_mol": 0.0}
{"isomer": "C#CC(=C\\c1ccccc1)/C(=N/O)c1scnc1C#N", "enthalpy_above_the_lowest_of_these_kj_per_mol": 2.5}
{"isomer": "C#CC(=C\\c1ccccc1)/C(=N\\O)c1scnc1C#N", "enthalpy_above_the_lowest_of_these_kj_per_mol": 3.1}
{"isomer": "C#CC(=C/c1ccccc1)/C(=N/O)c1scnc1C#N", "enthalpy_above_the_lowest_of_these_kj_per_mol": 6.5}

C7H17P (±1.5 kJ/mol)

{"isomer": "CC(C)CCP(C)C", "enthalpy_above_the_lowest_of_these_kj_per_mol": 0.0}
{"isomer": "CCC(C)(C)P(C)C", "enthalpy_above_the_lowest_of_these_kj_per_mol": 6.3}
{"isomer": "CC[P@@H]CC(C)(C)C", "enthalpy_above_the_lowest_of_these_kj_per_mol": 19.8}
{"isomer": "CC(C)C[P@@H]C(C)C", "enthalpy_above_the_lowest_of_these_kj_per_mol": 26.3}

C8H10BClO (±2 kJ/mol)

{"isomer": "ClCBCOc1ccccc1", "enthalpy_above_the_lowest_of_these_kj_per_mol": 0.0}
{"isomer": "COCBc1ccc(Cl)cc1", "enthalpy_above_the_lowest_of_these_kj_per_mol": 0.5}